A distorted molecule, calculated forces (eV/Å, ±0.009) and positions (Å). Atoms in the order of the SMILES, hydrogens last

CN(C)C[C@](N)(C#N)c1ccc(N)cc1:

Energy above the relaxed shape: 0.596 eV

31
forces, positions
C -1.108 0.233 -1.561 3.273 -0.319 -1.477
N 1.206 -0.761 1.204 2.320 0.781 -1.229
C 0.995 -2.592 -2.043 2.338 1.780 -2.261
C -1.831 0.233 1.008 1.031 0.272 -0.950
C 2.728 -0.356 -0.577 0.660 0.226 0.603
N -0.060 0.646 -1.204 0.961 1.553 1.083
C 0.854 -1.382 0.664 1.611 -0.755 1.249
N -1.299 1.512 -0.904 2.342 -1.534 1.749
C -0.152 0.545 -0.419 -0.738 -0.212 0.821
C 0.495 -0.081 0.641 -1.750 0.726 0.594
C -2.085 -0.696 0.117 -3.050 0.355 0.725
C -0.447 1.906 -0.560 -3.408 -1.011 1.020
N 0.563 0.580 -0.031 -4.774 -1.369 1.085
C -1.289 1.034 0.172 -2.378 -1.927 1.160
C 0.144 0.175 -0.351 -1.073 -1.518 1.103
H 1.061 0.506 0.128 4.246 0.070 -1.620
H -0.043 0.164 0.400 3.025 -0.823 -2.445
H -0.206 0.046 0.577 3.294 -1.086 -0.727
H 0.259 0.697 0.457 1.998 1.273 -3.219
H -0.900 1.388 0.604 1.688 2.572 -2.081
H -0.206 0.281 0.155 3.369 2.091 -2.439
H 0.063 -0.148 -0.258 0.828 -0.720 -1.352
H 0.060 -0.240 -0.103 0.275 0.971 -1.328
H -0.285 0.116 1.817 0.870 1.601 2.052
H -0.374 -0.475 -0.239 1.908 1.853 0.849
H 0.200 0.133 -0.285 -1.511 1.766 0.471
H 0.518 -0.872 0.136 -3.834 1.138 0.605
H -0.206 -0.103 0.135 -4.931 -2.181 1.653
H 0.457 -0.561 -0.089 -5.397 -0.596 1.325
H -0.011 -1.423 0.223 -2.659 -2.905 1.405
H 0.899 -0.503 0.186 -0.337 -2.262 1.244